A distorted molecule: calculated positions (Å) and forces (eV/Å, ±0.009); atoms in the order of the SMILES, hydrogens last

# C#C[C@H]1CC[C@@H]1c1ccc(N)cc1

Energy above the relaxed shape: 0.19 eV

atom  x (Å)  y (Å)  z (Å)  Fx (eV/Å)  Fy (eV/Å)  Fz (eV/Å)
C1    1.91   -0.38  3.59   0.00       0.00       -0.08
C2    1.96   -0.23  2.40   0.00       0.00       0.07
C3    2.01   -0.10  0.95   -0.01      0.00       -0.03
C4    3.12   -0.83  0.16   0.00       -0.02      0.02
C5    2.08   -1.10  -0.95  -0.02      0.00       0.00
C6    0.97   -0.89  0.10   0.03       0.02       0.01
C7    -0.33  -0.24  -0.27  0.00       -0.02      -0.01
C8    -0.36  0.97   -0.96  -0.02      -0.01      -0.01
C9    -1.56  1.58   -1.30  -0.02      0.00       0.00
C10   -2.78  0.99   -0.94  -0.08      0.00       0.08
N11   -3.99  1.57   -1.33  -2.49      -0.91      1.69
C12   -2.76  -0.22  -0.25  0.05       -0.04      0.02
C13   -1.55  -0.82  0.08   -0.03      0.01       -0.02
H14   1.87   -0.50  4.65   0.00       0.00       0.02
H15   1.97   0.95   0.67   0.00       0.00       0.00
H16   4.01   -0.25  -0.09  0.00       0.00       0.00
H17   3.41   -1.74  0.67   0.00       0.01       -0.01
H18   2.07   -0.29  -1.69  0.00       0.00       0.00
H19   2.11   -2.05  -1.46  0.00       0.00       0.00
H20   0.77   -1.84  0.61   -0.01      -0.01      0.00
H21   0.56   1.45   -1.25  0.02       0.01       -0.01
H22   -1.56  2.52   -1.84  0.00       0.01       0.00
H23   -3.94  2.57   -1.46  -0.07      0.03       0.08
H24   -4.85  1.30   -0.69  2.62       0.90       -1.86
H25   -3.69  -0.69  0.03   0.00       0.02       0.00
H26   -1.55  -1.75  0.62   0.00       -0.01      0.01